# Geometry of O=S(=O)(C1CCC1)[C@H]1CCCC[C@@H]1/C=N/O, C11H19NO3S (calculated, isolated molecules, Å, at the energy minimum)

Rotational constants (GHz): 0.625, 0.407, 0.290

35
C11H19NO3S
C -2.0635 -1.4947 0.9909
H -0.6817 1.0921 0.4648
H -0.5520 -2.6753 2.8616
C 1.5613 3.0434 -1.2079
H -0.2407 -3.9249 1.6310
H 1.7422 0.2236 -1.1854
H -1.2789 -0.1035 -1.7704
C -0.7693 -3.0020 1.8472
S 0.6244 -0.6370 1.3641
H -0.3508 2.3395 -1.8862
H -2.5613 -3.6119 0.7406
C 1.1548 3.2381 0.2445
O -0.8171 -2.0003 -3.0606
C 0.7338 0.6384 -1.1245
N 0.2417 -1.2792 -2.4836
C 1.2416 1.9242 1.0086
C -0.5674 -1.8404 0.8454
C 0.6860 1.9867 -1.8636
H -0.2911 -2.1898 -0.1448
H -2.5951 -1.2045 0.0878
C -2.2811 -2.9247 1.5360
H 0.9857 1.8179 -2.8984
O 1.9364 -1.1536 1.0843
H -2.9672 -3.0393 2.3705
H -0.3586 -2.6927 -3.5422
C 0.3782 0.8375 0.3558
H -2.2095 -0.7480 1.7700
H 2.6069 2.7276 -1.2530
O 0.2819 -0.2611 2.7110
H 1.7928 3.9781 0.7280
H 2.2779 1.5767 1.0210
H 0.9300 2.0506 2.0433
C -0.2062 -0.2943 -1.8148
H 0.1312 3.6218 0.2883
H 1.4850 3.9808 -1.7594